# Conformers, computed (isolated molecules, atoms numbered as in the SMILES, hydrogens last, ±0.1 kcal/mol)

## O=[N+]([O-])[C@H]1N[C@H](Cl)c2oncc2[C@@H]1O

{"conformer": "1", "shape": "O1-N2-C4-N5 -149°; C12-C13-O14-H20 176°; hydrogen bond O14-H···O1 2.16 Å", "delta_e_kcal_per_mol": 0.00}
{"conformer": "2", "shape": "O1-N2-C4-N5 -180°; C12-C13-O14-H20 -53°", "delta_e_kcal_per_mol": 1.40}
{"conformer": "3", "shape": "O1-N2-C4-N5 -125°; C12-C13-O14-H20 -45°", "delta_e_kcal_per_mol": 3.75}
{"conformer": "4", "shape": "O1-N2-C4-N5 -21°; C12-C13-O14-H20 -170°; hydrogen bond O14-H···O3 2.17 Å", "delta_e_kcal_per_mol": 4.52}

## O=[N+]([O-])[C@H]1N[C@@H](Cl)c2oncc2[C@H]1O

{"conformer": "1", "shape": "O1-N2-C4-N5 -114°; C12-C13-O14-H20 60°; hydrogen bond O14-H···O1 2.02 Å", "delta_e_kcal_per_mol": 0.00}
{"conformer": "2", "shape": "O1-N2-C4-N5 10°; C12-C13-O14-H20 59°", "delta_e_kcal_per_mol": 4.72}
{"conformer": "3", "shape": "O1-N2-C4-N5 -93°; C12-C13-O14-H20 -151°", "delta_e_kcal_per_mol": 5.46}
{"conformer": "4", "shape": "O1-N2-C4-N5 -13°; C12-C13-O14-H20 -161°", "delta_e_kcal_per_mol": 5.65}

## O=[N+]([O-])[C@H]1N[C@@H](Cl)c2oncc2[C@@H]1O

{"conformer": "1", "shape": "O1-N2-C4-N5 -122°; C12-C13-O14-H20 -51°", "delta_e_kcal_per_mol": 0.00}
{"conformer": "2", "shape": "O1-N2-C4-N5 -144°; C12-C13-O14-H20 175°; hydrogen bond O14-H···O1 2.15 Å", "delta_e_kcal_per_mol": 3.72}
{"conformer": "3", "shape": "O1-N2-C4-N5 163°; C12-C13-O14-H20 -170°; hydrogen bond O14-H···O1 2.19 Å", "delta_e_kcal_per_mol": 5.00}
{"conformer": "4", "shape": "O1-N2-C4-N5 -56°; C12-C13-O14-H20 -53°", "delta_e_kcal_per_mol": 6.54}